## Electron affinities of radicals (computed, isolated molecules, 298.15 K, from a machine-learned potential, ±0.4 kcal/mol)

radical: anion | electron affinity (kcal/mol)
CSCPCC[O]: CSCPCC[O-] | 56.0